**Reaction enthalpies from bond strengths (computed, gas phase, 298.15 K, bond dissociation enthalpies in kJ/mol, machine-learned potential, ±2 kJ/mol)**

CB(C)Cc1cccs1 + O (water) -> OCc1cccs1 (2-hydroxymethylthiophene) + CBC
Broken: C-B in CB(C)Cc1cccs1 368, O-H in O (water) 496
Formed: C-O in OCc1cccs1 (2-hydroxymethylthiophene) 330, B-H in CBC 434
ΔH = 864 - 764 = 100 kJ/mol